Computed interaction energies (gas phase, molecules kept rigid in the shapes that they have in contact, zero with the same shapes far apart, ±0.1 kcal/mol)

**formate (O=C[O-]) and trimethylamine (CN(C)C), O···C**

| distance (Å) | energy (kcal/mol) |
| --- | --- |
| 3.02 | -6.0 |
| 3.22 | -8.3 |
| 3.42 | -8.8 |
| 3.62 | -8.5 |
| 3.82 | -7.8 |
| 4.12 | -6.5 |
| 4.42 | -5.4 |
| 4.92 | -3.8 |
| 5.42 | -2.8 |
| 6.42 | -1.6 |
| 7.42 | -1.0 |
| 9.42 | -0.6 |

**cyclopentane (C1CCCC1) and hydrogen fluoride (F), C···H**

| distance (Å) | energy (kcal/mol) |
| --- | --- |
| 1.90 | -0.3 |
| 2.10 | -1.8 |
| 2.30 | -2.2 |
| 2.50 | -2.0 |
| 2.70 | -1.7 |
| 3.00 | -1.2 |
| 3.30 | -0.8 |
| 3.80 | -0.5 |
| 4.30 | -0.3 |
| 5.30 | -0.1 |
| 6.30 | -0.1 |
| 8.30 | 0.0 |

**NCCCCF and hydrogen sulfide (S), N···S**

| distance (Å) | energy (kcal/mol) |
| --- | --- |
| 3.08 | -1.9 |
| 3.28 | -3.7 |
| 3.48 | -4.1 |
| 3.68 | -3.9 |
| 3.88 | -3.4 |
| 4.18 | -2.6 |
| 4.48 | -1.9 |
| 4.98 | -1.2 |
| 5.48 | -0.7 |
| 6.48 | -0.3 |
| 7.48 | -0.1 |
| 9.48 | 0.0 |

**COCC(C)=S and ethylene (C=C), S···H**

| distance (Å) | energy (kcal/mol) |
| --- | --- |
| 2.71 | -1.6 |
| 2.91 | -2.8 |
| 3.11 | -3.0 |
| 3.31 | -2.9 |
| 3.51 | -2.5 |
| 3.81 | -1.9 |
| 4.11 | -1.4 |
| 4.61 | -0.8 |
| 5.11 | -0.5 |
| 6.11 | -0.2 |
| 7.11 | -0.1 |
| 9.11 | 0.0 |